Distorted molecules: calculated positions (Å), displacements from the relaxed shape (Å), forces (eV/Å, ±0.009) and work on the way back, half of force times distance (eV); atoms in the order of the SMILES, hydrogens last

Clc1ccc(C#CCBr)cc1:

atom x y z dx dy dz Fx Fy Fz work
Cl1 3.16 1.64 -2.95 -0.09 0.02 0.04 7.10 4.11 -6.95 0.42
C2 2.21 0.98 -2.04 0.15 -0.02 -0.14 -9.90 -2.94 11.57 1.52
C3 1.29 2.00 -1.03 0.05 0.12 0.18 3.68 -6.90 -4.36 0.71
C4 0.27 1.44 -0.45 -0.02 0.06 -0.12 -4.53 -1.93 6.45 0.40
C5 0.12 -0.05 -0.08 -0.03 -0.05 0.07 8.80 5.07 -8.35 0.55
C6 -0.82 -0.50 0.64 0.01 0.00 -0.12 -5.13 -2.31 4.74 0.31
C7 -1.62 -0.73 1.53 0.04 0.18 -0.01 -2.95 -2.47 0.88 0.29
C8 -2.78 -1.45 2.42 -0.12 -0.06 -0.05 4.56 0.47 -0.99 0.26
Br9 -3.49 0.02 3.41 0.16 -0.06 0.14 -0.67 -0.07 0.45 0.02
C10 1.15 -0.86 -0.89 0.16 0.01 -0.04 -10.32 0.59 8.98 1.00
C11 1.99 -0.39 -1.65 0.05 -0.02 0.08 7.65 5.05 -8.16 0.19
H12 1.36 2.92 -1.34 0.01 -0.03 0.02 0.45 5.25 -0.99 0.09
H13 -0.44 2.11 0.30 -0.09 0.05 0.09 1.53 -1.43 -2.30 0.21
H14 -3.52 -2.05 1.85 -0.12 -0.03 -0.13 0.71 0.77 0.49 0.09
H15 -2.06 -2.09 3.10 0.15 -0.16 -0.20 -2.01 0.86 -0.92 0.13
H16 0.85 -1.81 -0.76 -0.03 0.12 -0.05 0.22 -3.57 -0.03 0.22
H17 2.51 -1.10 -2.25 -0.08 -0.06 0.03 0.82 -0.55 -0.50 0.02

Sum of the work: 6.42 eV. Energy above the relaxed shape: 6.61 eV

O=C(O)C[C@@H]1C(=O)OC[C@@H]1C1CC1:

atom x y z dx dy dz Fx Fy Fz work
O1 -0.42 -1.44 2.31 0.00 0.00 0.00 -0.01 -0.04 0.00 0.00
C2 -0.36 -0.24 2.41 0.00 0.00 0.00 0.00 0.09 0.01 0.00
O3 -1.10 0.45 3.30 0.00 0.00 0.00 -0.02 -0.03 0.03 0.00
C4 0.53 0.67 1.61 0.00 0.00 0.00 -0.05 -0.16 0.01 0.00
C5 1.24 -0.07 0.50 0.00 0.00 0.00 -0.22 -0.01 0.72 0.00
C6 2.27 0.81 -0.19 0.00 0.00 0.00 -1.52 1.32 7.55 0.00
O7 2.90 1.71 0.29 0.00 0.00 0.00 0.58 1.08 1.11 0.00
O8 2.37 0.48 -1.33 -0.01 0.04 0.15 0.80 -3.48 -10.73 0.88
C9 1.49 -0.67 -1.75 0.00 0.00 0.00 0.06 0.60 1.23 0.00
C10 0.41 -0.59 -0.67 0.00 0.00 0.00 -0.10 -0.10 0.07 0.00
C11 -0.71 0.33 -1.07 0.00 0.00 0.00 -0.02 -0.01 -0.03 0.00
C12 -1.82 -0.20 -1.92 0.00 0.00 0.00 -0.01 0.00 -0.02 0.00
C13 -2.07 0.14 -0.48 0.00 0.00 0.00 0.02 0.00 0.01 0.00
H14 -1.62 -0.21 3.79 0.00 0.00 0.00 0.00 0.01 -0.01 0.00
H15 1.26 1.12 2.29 0.00 0.00 0.00 0.00 0.00 -0.04 0.00
H16 -0.08 1.49 1.23 0.00 0.00 0.00 0.00 0.01 0.01 0.00
H17 1.80 -0.91 0.93 0.00 0.00 0.00 -0.03 0.01 0.03 0.00
H18 2.07 -1.59 -1.69 0.00 0.00 0.00 0.21 0.26 0.04 0.00
H19 1.11 -0.54 -2.76 0.00 0.00 0.00 0.33 0.46 0.02 0.00
H20 0.00 -1.58 -0.46 0.00 0.00 0.00 -0.02 -0.02 0.01 0.00
H21 -0.41 1.36 -1.27 0.00 0.00 0.00 0.01 0.02 0.01 0.00
H22 -1.78 -1.25 -2.19 0.00 0.00 0.00 -0.01 0.00 0.00 0.00
H23 -2.24 0.44 -2.68 0.00 0.00 0.00 0.00 0.00 0.00 0.00
H24 -2.67 1.01 -0.26 0.00 0.00 0.00 0.01 -0.01 -0.01 0.00
H25 -2.20 -0.69 0.21 0.00 0.00 0.00 0.00 0.00 0.00 0.00

Sum of the work: 0.88 eV. Energy above the relaxed shape: 0.78 eV

CCC1=C[C@@H](C(C)C)C1:

atom x y z dx dy dz Fx Fy Fz work
C1 -2.87 0.00 -2.08 -0.08 -0.04 0.00 4.60 0.29 4.36 0.19
C2 -1.43 -0.65 -2.47 0.11 0.13 -0.11 -8.45 -9.26 15.71 1.93
C3 -0.47 -0.65 -1.22 0.08 0.03 0.03 -0.41 1.37 -1.74 0.02
C4 0.80 -0.21 -1.12 0.08 0.07 0.02 -2.71 -2.00 3.46 0.14
C5 1.00 -0.46 0.38 0.20 0.07 0.03 -3.63 -3.29 -1.76 0.50
C6 1.11 0.73 1.21 0.05 0.06 -0.04 2.58 -6.78 5.88 0.26
C7 2.32 1.33 1.10 -0.12 0.08 0.10 9.54 3.02 -3.41 0.62
C8 0.98 0.38 2.74 0.10 0.09 0.03 -5.20 -5.73 -4.70 0.59
C9 -0.66 -0.99 0.27 0.03 0.00 0.04 0.64 -1.94 -1.45 0.02
H10 -3.34 -0.39 -1.09 -0.06 -0.10 0.08 1.03 0.43 -2.04 0.13
H11 -2.58 1.04 -1.93 -0.04 -0.06 0.04 -0.53 0.26 0.33 -0.01
H12 -3.48 -0.02 -2.86 0.03 0.03 0.04 -3.04 -0.48 -3.40 0.12
H13 -1.10 -0.36 -3.22 -0.03 0.10 0.07 5.81 5.09 -12.58 0.27
H14 -1.84 -1.89 -2.60 -0.02 -0.06 -0.11 1.70 3.26 -0.03 0.11
H15 1.55 0.13 -1.67 0.11 0.05 0.20 2.75 1.50 -3.13 0.12
H16 1.54 -1.41 0.60 0.06 -0.07 -0.03 0.28 1.16 0.20 0.04
H17 0.34 1.23 1.07 0.03 -0.20 0.08 -6.57 5.18 -1.84 0.69
H18 2.66 2.33 1.57 0.03 0.21 -0.06 -1.18 -1.64 0.20 0.20
H19 3.35 0.50 1.31 0.14 -0.01 0.08 -3.18 2.44 -0.57 0.26
H20 2.46 1.67 -0.01 -0.11 0.11 0.03 0.23 -0.75 1.42 0.03
H21 1.60 -0.39 3.04 -0.03 0.06 0.04 1.48 -1.48 0.37 0.06
H22 1.15 1.17 3.23 0.14 0.01 -0.13 0.95 5.91 3.99 0.16
H23 -0.12 -0.04 2.89 -0.01 0.09 -0.01 2.08 1.05 0.13 -0.04
H24 -1.39 -0.43 0.84 0.00 -0.07 0.06 0.07 0.25 0.00 0.01
H25 -0.98 -2.13 0.29 -0.11 -0.09 -0.19 1.12 2.14 0.60 0.21

Sum of the work: 6.65 eV. Energy above the relaxed shape: 6.48 eV

CC(C)CC(N)N:

atom x y z dx dy dz Fx Fy Fz work
C1 -0.25 1.13 -1.60 0.07 0.05 0.02 -5.00 -0.53 -3.39 0.22
C2 0.41 1.04 -0.31 -0.13 0.11 0.06 7.21 -13.03 -10.88 1.51
C3 1.93 1.20 -0.73 -0.06 -0.07 -0.06 0.91 3.53 3.06 0.24
C4 0.41 -0.56 0.25 -0.04 -0.08 0.03 -0.70 3.45 -4.97 0.20
C5 -0.93 -0.86 0.66 0.00 0.07 0.00 -2.15 -2.00 2.50 0.07
N6 -1.45 0.17 1.72 0.02 0.18 0.08 2.65 -2.31 -0.27 0.19
N7 -0.86 -2.30 1.21 -0.05 -0.01 0.01 1.11 1.14 -0.18 0.03
H8 -0.19 2.14 -2.13 -0.01 0.07 -0.07 0.16 -1.34 0.84 0.08
H9 -0.06 0.29 -2.45 -0.03 -0.05 -0.08 0.37 1.87 2.30 0.14
H10 -1.41 0.94 -1.45 -0.03 -0.01 -0.05 1.91 0.66 -0.33 0.02
H11 0.28 1.60 0.34 0.12 -0.02 -0.05 -2.97 9.27 10.42 0.53
H12 2.66 1.23 0.14 0.05 0.05 -0.08 -0.98 -0.44 -0.15 0.03
H13 2.48 0.66 -1.42 0.09 0.07 0.01 -0.18 -1.83 -1.60 0.08
H14 2.10 2.25 -1.05 0.02 -0.04 0.00 -0.47 -0.30 -0.18 0.00
H15 1.01 -0.52 1.05 -0.10 0.04 -0.04 2.51 -0.36 2.69 0.19
H16 0.80 -1.19 -0.63 -0.03 0.00 -0.11 -0.56 0.78 1.59 0.08
H17 -1.62 -0.87 -0.16 -0.01 0.02 0.04 -0.57 0.41 -0.52 0.00
H18 -0.99 -0.14 2.61 -0.06 -0.03 0.11 0.03 0.61 -1.15 0.07
H19 -2.36 -0.13 1.96 0.06 0.13 0.09 -1.74 -0.27 -0.17 0.08
H20 -1.74 -2.74 1.27 -0.01 -0.06 -0.11 -2.07 -0.16 0.48 0.01
H21 -0.42 -2.97 0.58 -0.06 -0.07 0.05 0.54 0.85 -0.10 0.05

Sum of the work: 3.84 eV. Energy above the relaxed shape: 3.71 eV